# Bond lengths and angles, calculated (isolated molecules, atoms numbered as in the SMILES, hydrogens last)

## CC(C)(C)[C@@H]1CC[C@@H]2[C@@H](S(C)(=O)=O)CC[C@H]3CCN[C@]32C1

| bond | length (Å) |
| --- | --- |
| C1-C2 | 1.530 |
| C2-C3 | 1.531 |
| C2-C4 | 1.529 |
| C2-C5 | 1.551 |
| C5-C6 | 1.529 |
| C6-C7 | 1.527 |
| C7-C8 | 1.531 |
| C8-C9 | 1.549 |
| C9-S10 | 1.797 |
| S10-C11 | 1.772 |
| S10=O12 | 1.437 |
| S10=O13 | 1.436 |
| C9-C14 | 1.539 |
| C14-C15 | 1.521 |
| C15-C16 | 1.519 |
| C16-C17 | 1.529 |
| C17-C18 | 1.516 |
| C18-N19 | 1.461 |
| N19-C20 | 1.478 |
| C20-C21 | 1.538 |
| C21-C5 | 1.531 |
| C20-C8 | 1.543 |
| C20-C16 | 1.557 |

| angle | value (degrees) |
| --- | --- |
| C1-C2-C3 | 107.7 |
| C1-C2-C4 | 108.6 |
| C1-C2-C5 | 109.5 |
| C3-C2-C4 | 108.7 |
| C3-C2-C5 | 109.7 |
| C4-C2-C5 | 112.5 |
| C2-C5-C6 | 114.2 |
| C2-C5-C21 | 113.4 |
| C6-C5-C21 | 109.2 |
| C5-C6-C7 | 112.0 |
| C6-C7-C8 | 112.9 |
| C7-C8-C9 | 112.6 |
| C7-C8-C20 | 109.1 |
| C9-C8-C20 | 112.2 |

## C1CNCCN1

| bond | length (Å) |
| --- | --- |
| C1-C2 | 1.516 |
| C2-N3 | 1.459 |
| N3-C4 | 1.459 |
| C4-C5 | 1.516 |
| C5-N6 | 1.459 |
| N6-C1 | 1.459 |

| angle | value (degrees) |
| --- | --- |
| C2-C1-N6 | 108.7 |
| C1-C2-N3 | 108.7 |
| C2-N3-C4 | 110.8 |
| N3-C4-C5 | 108.7 |
| C4-C5-N6 | 108.7 |
| C5-N6-C1 | 110.7 |

## C=C[C@@H](OC/C=C/C1CC1)C(N)=O

| bond | length (Å) |
| --- | --- |
| C1=C2 | 1.330 |
| C2-C3 | 1.500 |
| C3-O4 | 1.421 |
| O4-C5 | 1.429 |
| C5-C6 | 1.494 |
| C6=C7 | 1.335 |
| C7-C8 | 1.469 |
| C8-C9 | 1.510 |
| C9-C10 | 1.496 |
| C3-C11 | 1.528 |
| C11-N12 | 1.351 |
| C11=O13 | 1.215 |
| C10-C8 | 1.510 |

| angle | value (degrees) |
| --- | --- |
| C1-C2-C3 | 123.3 |
| C2-C3-O4 | 111.6 |
| C2-C3-C11 | 109.8 |
| O4-C3-C11 | 108.6 |
| C3-O4-C5 | 113.5 |
| O4-C5-C6 | 112.5 |
| C5-C6-C7 | 123.0 |
| C6-C7-C8 | 125.2 |
| C7-C8-C9 | 118.9 |
| C7-C8-C10 | 118.6 |
| C9-C8-C10 | 59.4 |
| C8-C9-C10 | 60.3 |
| C9-C10-C8 | 60.3 |
| C3-C11-N12 | 115.1 |

## C=C[C@@H](OC/C=C\C1CC1)C(N)=O

| bond | length (Å) |
| --- | --- |
| C1=C2 | 1.330 |
| C2-C3 | 1.500 |
| C3-O4 | 1.407 |
| O4-C5 | 1.429 |
| C5-C6 | 1.490 |
| C6=C7 | 1.337 |
| C7-C8 | 1.472 |
| C8-C9 | 1.511 |
| C9-C10 | 1.496 |
| C3-C11 | 1.535 |
| C11-N12 | 1.353 |
| C11=O13 | 1.215 |
| C10-C8 | 1.511 |

| angle | value (degrees) |
| --- | --- |
| C1-C2-C3 | 124.0 |
| C2-C3-O4 | 110.4 |
| C2-C3-C11 | 108.0 |
| O4-C3-C11 | 112.2 |
| C3-O4-C5 | 112.1 |
| O4-C5-C6 | 108.1 |
| C5-C6-C7 | 125.4 |
| C6-C7-C8 | 127.6 |
| C7-C8-C9 | 118.2 |
| C7-C8-C10 | 118.1 |
| C9-C8-C10 | 59.3 |
| C8-C9-C10 | 60.4 |
| C9-C10-C8 | 60.3 |
| C3-C11-N12 | 114.4 |

## N#Cc1ccc(CCCC=O)cc1

| bond | length (Å) |
| --- | --- |
| N1#C2 | 1.158 |
| C2-C3 | 1.434 |
| C3:C4 | 1.397 |
| C4:C5 | 1.386 |
| C5:C6 | 1.397 |
| C6-C7 | 1.504 |
| C7-C8 | 1.534 |
| C8-C9 | 1.520 |
| C9-C10 | 1.502 |
| C10=O11 | 1.208 |
| C6:C12 | 1.395 |
| C12:C13 | 1.389 |
| C13:C3 | 1.395 |

| angle | value (degrees) |
| --- | --- |
| N1-C2-C3 | 179.9 |
| C2-C3-C4 | 120.0 |
| C2-C3-C13 | 120.0 |
| C4-C3-C13 | 120.0 |
| C3-C4-C5 | 119.6 |
| C4-C5-C6 | 121.1 |
| C5-C6-C7 | 120.5 |
| C5-C6-C12 | 118.5 |
| C7-C6-C12 | 121.0 |
| C6-C7-C8 | 112.6 |
| C7-C8-C9 | 113.8 |
| C8-C9-C10 | 114.6 |
| C9-C10-O11 | 124.6 |
| C6-C12-C13 | 121.1 |